Computed conformers (gas phase, atoms numbered as in the SMILES, hydrogens last, ±0.1 kcal/mol)

CC(=O)N[C@@H]1[C@@H]2C[C@@H](N)[C@@H]2CC[C@@H]1SC(N)=O

conformer: shape, energy above the lowest (kcal/mol)
- 1: C1-C2-N4-C5 -170°; C2-N4-C5-C6 -91°; C7-C8-N9-H27 42°; C12-C13-S14-C15 -44°; C13-S14-C15-N16 164°; hydrogen bond N4-H···O17 1.92 Å, 0.00
- 2: C1-C2-N4-C5 -175°; C2-N4-C5-C6 -65°; C7-C8-N9-H27 46°; C12-C13-S14-C15 145°; C13-S14-C15-N16 -167°; hydrogen bond N4-H···O17 1.98 Å, 1.09
- 3: C1-C2-N4-C5 -171°; C2-N4-C5-C6 -67°; C7-C8-N9-H27 -69°; C12-C13-S14-C15 145°; C13-S14-C15-N16 -167°; hydrogen bond N4-H···O17 1.97 Å, 1.15
- 4: C1-C2-N4-C5 -173°; C2-N4-C5-C6 -157°; C7-C8-N9-H27 169°; C12-C13-S14-C15 82°; C13-S14-C15-N16 180°, 1.41
- 5: C1-C2-N4-C5 -177°; C2-N4-C5-C6 -93°; C7-C8-N9-H27 -70°; C12-C13-S14-C15 78°; C13-S14-C15-N16 -179°, 2.27

CC(=O)N[C@@H]1[C@@H]2C[C@@H](N)[C@H]2CC[C@@H]1SC(N)=O

- 1: C1-C2-N4-C5 -174°; C2-N4-C5-C6 -88°; C7-C8-N9-H27 -74°; C12-C13-S14-C15 -51°; C13-S14-C15-N16 166°; N4 on C5 axial; C7 on C6 equatorial; C8 on C10 equatorial; S14 on C13 equatorial; hydrogen bond N4-H···O17 1.90 Å, 0.00
- 2: C1-C2-N4-C5 179°; C2-N4-C5-C6 -87°; C7-C8-N9-H27 -71°; C12-C13-S14-C15 78°; C13-S14-C15-N16 -177°; N4 on C5 axial; C7 on C6 equatorial; C8 on C10 equatorial; S14 on C13 equatorial, 0.20
- 3: C1-C2-N4-C5 -172°; C2-N4-C5-C6 -88°; C7-C8-N9-H27 -69°; C12-C13-S14-C15 155°; C13-S14-C15-N16 174°; N4 on C5 axial; C7 on C6 equatorial; C8 on C10 equatorial; S14 on C13 equatorial, 0.77
- 4: C1-C2-N4-C5 -12°; C2-N4-C5-C6 -88°; C7-C8-N9-H27 170°; C12-C13-S14-C15 81°; C13-S14-C15-N16 -178°; N4 on C5 axial; C7 on C6 equatorial; C8 on C10 equatorial; S14 on C13 equatorial, 2.96
- 5: C1-C2-N4-C5 4°; C2-N4-C5-C6 -94°; C7-C8-N9-H27 -73°; C12-C13-S14-C15 -56°; C13-S14-C15-N16 -178°; N4 on C5 axial; C7 on C6 equatorial; C8 on C10 equatorial; S14 on C13 equatorial; hydrogen bond N4-H···O17 2.03 Å, 3.01

CC(=O)N[C@@H]1[C@@H]2C[C@H](N)[C@@H]2CC[C@H]1SC(N)=O

- 1: C1-C2-N4-C5 -177°; C2-N4-C5-C6 -77°; C7-C8-N9-H27 175°; C12-C13-S14-C15 -146°; C13-S14-C15-N16 173°; hydrogen bond N4-H···O17 2.01 Å, 0.00
- 2: C1-C2-N4-C5 -177°; C2-N4-C5-C6 -75°; C7-C8-N9-H27 58°; C12-C13-S14-C15 -79°; C13-S14-C15-N16 174°, 3.08
- 3: C1-C2-N4-C5 -175°; C2-N4-C5-C6 -77°; C7-C8-N9-H27 62°; C12-C13-S14-C15 -141°; C13-S14-C15-N16 176°; hydrogen bond N4-H···O17 2.03 Å, 3.44
- 4: C1-C2-N4-C5 -177°; C2-N4-C5-C6 -132°; C7-C8-N9-H27 78°; C12-C13-S14-C15 48°; C13-S14-C15-N16 72°; hydrogen bond N16-H···O3 1.86 Å, 4.01
- 5: C1-C2-N4-C5 173°; C2-N4-C5-C6 80°; C7-C8-N9-H27 -39°; C12-C13-S14-C15 63°; C13-S14-C15-N16 -174°; N4 on C5 equatorial; C7 on C6 axial; C8 on C10 axial; S14 on C13 equatorial, 4.42

CC(=O)N[C@@H]1[C@@]2(N)[C@H](OC(F)(F)F)[C@@H](O)C[C@H](N)[C@]12C(=O)O

- 1: C1-C2-N4-C5 -1°; C2-N4-C5-C6 -105°; C5-C6-N7-H28 20°; C6-C8-O9-C10 84°; C8-O9-C10-F11 -180°; hydrogen bond N18-H···N7 2.16 Å, 0.00
- 2: C1-C2-N4-C5 -171°; C2-N4-C5-C6 124°; C5-C6-N7-H28 168°; C6-C8-O9-C10 150°; C8-O9-C10-F11 54°; hydrogen bond N7-H···N18 2.01 Å, 0.26
- 3: C1-C2-N4-C5 -170°; C2-N4-C5-C6 -125°; C5-C6-N7-H28 150°; C6-C8-O9-C10 83°; C8-O9-C10-F11 60°; hydrogen bond N7-H···O9 2.22 Å; hydrogen bond N18-H···N7 2.21 Å, 0.36
- 4: C1-C2-N4-C5 -173°; C2-N4-C5-C6 133°; C5-C6-N7-H28 -96°; C6-C8-O9-C10 91°; C8-O9-C10-F11 -56°; C5 on C6 equatorial; N7 on C6 axial; O9 on C8 equatorial; O15 on C14 equatorial; N18 on C17 axial; C20 on C19 axial; C5 on C19 equatorial; hydrogen bond N7-H···N18 1.99 Å; hydrogen bond O22-H···O3 1.87 Å, 0.68
- 5: C1-C2-N4-C5 174°; C2-N4-C5-C6 175°; C5-C6-N7-H28 160°; C6-C8-O9-C10 150°; C8-O9-C10-F11 174°; hydrogen bond N7-H···N18 1.96 Å, 2.21

CC(=O)N[C@@H]1[C@@H]2[C@@H](Br)CC[C@@]2(O)OC[C@@H]1S(C)(=O)=O

- 1: C1-C2-N4-C5 -170°; C2-N4-C5-C6 -143°; C10-C11-O12-H31 63°; C14-C15-S16-C17 174°; N4 on C5 axial; C7 on C6 equatorial; C10 on C11 equatorial; O12 on C11 axial; S16 on C15 equatorial; hydrogen bond N4-H···O12 2.11 Å, 0.00
- 2: C1-C2-N4-C5 1°; C2-N4-C5-C6 -122°; C10-C11-O12-H31 60°; C14-C15-S16-C17 -55°; N4 on C5 axial; C7 on C6 equatorial; C10 on C11 equatorial; O12 on C11 axial; S16 on C15 equatorial; hydrogen bond N4-H···O12 2.13 Å, 3.45
- 3: C1-C2-N4-C5 -164°; C2-N4-C5-C6 -93°; C10-C11-O12-H31 -142°; C14-C15-S16-C17 -179°; N4 on C5 axial; C7 on C6 equatorial; C10 on C11 equatorial; O12 on C11 axial; S16 on C15 equatorial; hydrogen bond N4-H···O18 2.01 Å, 4.52
- 4: C1-C2-N4-C5 164°; C2-N4-C5-C6 73°; C10-C11-O12-H31 -159°; C14-C15-S16-C17 69°; N4 on C5 axial; C7 on C6 equatorial; C10 on C11 equatorial; O12 on C11 axial; S16 on C15 equatorial; hydrogen bond O12-H···O3 1.64 Å, 4.65

CC(=O)N[C@@H]1[C@@H]2[C@@H](Br)CC[C@]2(O)OC[C@@H]1S(C)(=O)=O

- 1: C1-C2-N4-C5 -166°; C2-N4-C5-C6 -139°; C10-C11-O12-H31 -59°; C14-C15-S16-C17 178°; hydrogen bond N4-H···O13 2.28 Å, 0.00
- 2: C1-C2-N4-C5 -165°; C2-N4-C5-C6 -137°; C10-C11-O12-H31 -55°; C14-C15-S16-C17 180°, 0.62
- 3: C1-C2-N4-C5 171°; C2-N4-C5-C6 -159°; C10-C11-O12-H31 -62°; C14-C15-S16-C17 159°; N4 on C5 equatorial; C7 on C6 axial; C10 on C11 equatorial; O12 on C11 axial; S16 on C15 axial, 2.20
- 4: C1-C2-N4-C5 -166°; C2-N4-C5-C6 -138°; C10-C11-O12-H31 153°; C14-C15-S16-C17 179°; hydrogen bond N4-H···O13 2.25 Å, 2.97
- 5: C1-C2-N4-C5 170°; C2-N4-C5-C6 -76°; C10-C11-O12-H31 -58°; C14-C15-S16-C17 80°; N4 on C5 equatorial; C7 on C6 axial; C10 on C11 equatorial; O12 on C11 axial; S16 on C15 axial; hydrogen bond N4-H···O19 2.02 Å, 3.36